**Bonds broken and formed, calculated (isolated molecules, 298.15 K, bond dissociation enthalpies in kJ/mol, ±3 kJ/mol)**

CC(=O)Nc1oc(Cc2ccccc2)cc1Cl + F → CF + O=CNc1oc(Cc2ccccc2)cc1Cl: ΔH 91 kJ/mol
  broken: C-C in CC(=O)Nc1oc(Cc2ccccc2)cc1Cl 380, F-H in F 570
  formed: C-F in CF 461, C-H in O=CNc1oc(Cc2ccccc2)cc1Cl 398